## Computed molecules in contact (gas phase, best geometry found, against the relaxed molecules far apart, from a machine-learned potential, ±0.4 kJ/mol)

pair: interaction energy (kJ/mol); closest contact
CO[SiH2]Br with c1cc[nH]c1: -23.1; H···C 2.75 Å